## Geometry, computed (isolated molecules, Å, at the energy minimum)

37
C12H13Cl2N3O5S2
C -0.9646 0.0864 -1.7229
C 1.1261 -1.9846 0.7830
S 0.6005 -0.3041 -5.2229
H 0.9893 0.5298 -1.5120
H 2.2255 0.4068 0.4701
N -0.9647 0.3558 1.1558
H -0.7866 -2.8895 0.5337
C -1.6571 -0.5166 -4.1060
H 2.1804 -0.2844 3.5816
H 0.5944 -3.9779 0.3038
C 1.8292 -1.1502 2.9998
C -0.6673 -0.1479 -3.1665
O 2.1203 -2.2776 3.3046
H -0.5124 4.3781 1.7348
S -0.0607 2.7261 0.2116
C 1.3701 0.5096 1.1303
N 0.1321 0.4105 -0.9888
C -0.4312 3.2981 1.8400
H 0.1119 -3.4697 1.9444
H 1.5991 1.2526 1.8941
C 0.1007 0.8992 0.3705
Cl -0.6063 0.2038 3.8321
H 0.3754 3.0463 2.5217
H -1.3709 2.8648 2.1644
H -1.1170 -1.4246 2.2353
C -0.5000 -0.5401 2.1394
Cl -1.8158 -1.0632 -6.8084
O -2.0976 -0.0544 -1.2897
H -2.6993 -0.6637 -3.8799
N 0.5667 0.0001 -3.6165
H -1.8131 0.1443 0.6470
O -1.1996 2.9783 -0.6197
O 1.2351 3.2093 -0.1760
O 2.0066 -1.9329 -0.0410
C 0.2042 -3.1624 0.9040
C -1.0724 -0.6426 -5.3349
C 0.9689 -0.8132 1.7833
SMILES: CC(=O)[C@@]1(C=O)C[C@](NC(=O)c2cc(Cl)sn2)(S(C)(=O)=O)N[C@@H]1Cl

37
C12H13Cl2N3O5S2
C 1.2118 1.3841 5.4590
Cl 1.7455 2.1275 6.8954
N -0.1066 0.1684 1.1875
H -2.6736 1.5767 -1.9836
C -0.6421 0.2056 -0.1588
O 2.3026 -1.4058 -3.4592
N 0.3961 -0.2460 3.8056
H 1.2678 2.9772 3.9680
H -1.3093 -1.5915 -1.2285
Cl 2.5575 0.4907 -0.7173
C 1.6539 -1.6900 -2.4785
S 0.7678 -0.2668 5.3996
H 0.1445 2.0679 -0.5029
C 0.5967 0.9684 3.3232
N -0.0637 1.2117 -1.0101
H 2.1917 -2.6285 -0.6472
H -3.0515 -0.1771 -2.0606
H 0.2251 -0.1389 -4.2067
O -2.9535 -0.6530 0.7169
S -2.4313 0.5392 0.1087
C 1.0659 1.9512 4.2246
H 0.1130 -1.8091 -0.2125
C 0.4992 -0.7506 -2.0857
C 1.9124 -2.9186 -1.6606
C -3.1502 0.7381 -1.4865
H -0.3261 -0.6430 1.7493
H -4.1966 0.9562 -1.2819
H 2.7186 -3.4826 -2.1179
O -2.5178 1.7919 0.7986
H 1.3316 1.2426 -2.5673
C -0.3856 -1.1252 -0.8928
C 0.3211 1.2567 1.8837
O 0.5190 2.3676 1.4245
C -0.3205 -0.6054 -3.3737
H 1.0129 -3.5318 -1.5968
C 1.0244 0.6416 -1.7183
O -1.4511 -0.9992 -3.4969
SMILES: CC(=O)[C@@]1(C=O)C[C@](NC(=O)c2cc(Cl)sn2)(S(C)(=O)=O)N[C@H]1Cl

32
C10H17FNO2P
P 0.9933 -0.6803 2.5112
C 0.2400 0.9370 2.9453
H -2.1169 0.4213 -0.8814
F -2.0683 -0.6268 -2.5918
H -0.8147 0.8075 3.1843
H -0.9308 2.5000 -0.7371
C 0.6830 -1.0940 -2.2280
N 0.4328 0.1734 -0.0809
H 3.1839 -0.8937 1.4787
C -1.7701 -1.6426 -0.4524
H 0.7357 1.3153 3.8391
H -2.8335 -1.8738 -0.3984
H 0.3408 1.6630 2.1395
H 0.2599 -1.3672 -3.2054
H 0.8275 -1.8494 0.4444
H 3.2507 0.0647 2.9559
H -1.2952 -2.2285 1.5741
C -0.8178 2.4350 -1.8176
C -1.1911 -1.3557 0.9307
C 2.6783 -0.1128 2.0465
C -0.0931 -0.0420 -1.4253
C 0.0743 1.2849 -2.1886
C 0.2801 -0.9769 0.8243
O 1.7047 -1.5877 -1.8207
H -0.3978 3.3526 -2.2170
H -1.2633 -2.4974 -0.9068
H -1.8039 2.2763 -2.2566
O 0.9330 1.3733 -3.0375
C -1.5687 -0.4192 -1.3084
H -1.7488 -0.5367 1.3930
H 1.4229 0.3697 -0.1780
H 2.6731 0.8105 1.4650
SMILES: CC(=O)[C@@]1(C=O)N[C@@H](P(C)C)CC[C@@H]1F

32
C10H17FNO2P
C 1.3477 -0.3674 0.1769
C 3.9406 -0.6317 0.2161
H -1.9912 -0.3602 -1.8616
H -0.3991 -2.1294 -1.1988
N 0.3449 0.6356 0.4398
H 0.6748 1.5447 0.1367
H -2.8794 2.4004 2.4652
H -3.7873 1.0919 -1.2997
O 1.4344 -2.6488 0.9983
C -2.1932 1.6433 2.0875
H 0.6879 -1.1452 2.1304
C 1.1399 -1.4947 1.1864
O 2.8363 1.4069 0.7633
C -0.9872 -0.0799 -1.5418
F 1.9009 0.0462 -2.0848
H -3.8500 0.1212 0.1896
H -1.2153 1.8096 2.5349
H -1.3827 -0.5159 0.5202
H -2.5576 0.6564 2.3790
H 0.0296 -1.5347 -2.7982
C -3.6877 1.1216 -0.2164
C 1.3514 -0.9331 -1.2501
C -0.0386 -1.2555 -1.7470
C 2.7436 0.2497 0.4387
H 3.7607 -1.6562 0.5345
H 4.1577 -0.6441 -0.8526
H -4.4626 1.7835 0.1696
H 2.0010 -1.8050 -1.3023
P -2.0526 1.8063 0.2662
C -0.9897 0.3246 -0.0705
H -0.6688 0.7691 -2.1511
H 4.7914 -0.2095 0.7415
SMILES: CC(=O)[C@@]1(C=O)N[C@@H](P(C)C)CC[C@H]1F